Geometry (computed, isolated molecules, Å, at the energy minimum)

29
C8H16BrNO2S
H 1.495 -2.476 -0.456
C 1.584 0.992 -0.358
H 0.346 1.760 -2.475
H -1.391 -3.226 2.969
C 0.027 -2.495 1.841
C 0.079 -1.451 0.734
H -2.377 1.005 0.575
S -0.170 0.172 1.583
H -1.730 -1.874 0.270
H 2.599 -0.532 -1.472
C 1.425 -1.502 0.032
H -1.362 2.160 -2.582
C -0.494 2.177 -1.928
H -0.273 3.217 -1.659
H -2.848 1.418 -1.081
H 0.739 -2.242 2.630
O -1.305 -2.517 2.331
H 1.868 1.764 -1.070
H -2.266 2.687 0.025
O -0.914 -1.728 -0.220
C -2.153 1.639 -0.275
H 0.865 -0.478 -1.770
H 2.287 1.049 0.471
Br 0.436 3.116 1.240
H 2.208 -1.445 0.792
C 1.628 -0.395 -0.995
H 0.296 -3.458 1.397
N -0.802 1.382 -0.748
C 0.203 1.280 0.202
SMILES: CN(C)[C@]1(Br)CCC[C@@](O)(CO)S1

34
C16H11F2N5
N 1.061 -0.083 2.574
F -2.186 -3.193 -4.628
H 2.078 -0.145 5.677
H -0.891 -0.438 6.365
C 1.259 -0.165 1.204
C -0.197 -1.120 -1.942
H -0.580 1.290 6.276
H -0.298 -2.934 -0.783
C 0.613 -0.107 -1.187
C 2.071 -0.236 3.501
N -1.261 -1.245 -4.098
C -0.849 0.414 5.686
C -1.523 -2.494 -3.731
H 3.077 -0.440 3.177
C -0.738 2.315 -5.178
H 1.250 1.756 -2.111
N -0.201 0.728 -3.270
F 1.964 -0.417 -1.363
C 0.332 1.191 -1.977
C 0.140 0.179 4.592
C -1.009 3.185 -6.202
C -0.496 1.544 -4.279
N -1.237 3.929 -7.065
H -1.043 0.322 2.722
H -1.847 0.572 5.283
H -0.414 1.803 -1.471
C -0.118 0.171 3.248
C 1.538 -0.081 4.748
C -0.550 -2.425 -1.703
C -0.595 -0.590 -3.169
H 2.277 -0.387 0.923
C 0.318 0.006 0.272
N -1.235 -3.134 -2.619
H -0.709 0.226 0.530
SMILES: Cc1ccn(/C=C/[C@]2(F)CN(C#CC#N)c3nc(F)ncc32)c1

37
C12H19N3O2S
H 2.141 -3.073 0.345
H -4.046 -0.976 -1.131
H 4.687 0.699 -0.746
C -3.000 -0.927 -1.433
H 3.602 2.098 -0.862
H -2.508 -2.172 0.220
C -1.695 -0.274 0.091
C -3.262 1.593 -0.680
C -2.366 0.442 -1.113
H -1.584 2.605 0.201
H -3.434 2.282 -1.506
S 2.546 0.063 -1.692
C 2.802 -0.509 0.909
N 0.558 -1.075 -0.233
H 0.041 -1.815 -0.687
C -2.505 1.344 1.683
C 3.796 -1.664 0.659
C 2.733 -2.357 -0.225
H -3.138 3.185 0.795
H 3.063 -2.805 -1.158
O -2.384 -0.036 1.290
C -0.192 -0.072 0.264
H -1.632 0.757 -1.853
C -2.587 2.294 0.493
H 2.237 -0.635 1.830
N -2.071 -1.572 -0.468
H -2.894 -1.301 -2.449
H -3.433 1.373 2.253
N 3.262 0.846 0.779
O 0.262 0.937 0.790
H -1.673 1.607 2.333
C 1.988 -1.011 -0.329
H 4.139 -2.202 1.537
C 3.672 1.050 -0.585
H 4.657 -1.339 0.080
H 2.453 1.431 0.964
H -4.235 1.208 -0.366
SMILES: O=C(N[C@]12CC[C@H]1NCS2)[C@]12NC[C@H]1CCCO2

37
C12H19N3O2S
C -1.603 -1.951 -2.333
H 2.083 0.170 1.271
C -2.842 -2.602 -1.674
H -1.861 -1.017 -2.833
H -2.218 -2.001 1.601
H -3.009 -0.949 -0.226
O 0.539 2.008 -0.842
C -2.482 -1.892 -0.352
H 3.078 1.446 -1.296
C 2.929 2.367 -0.727
C 2.976 2.101 0.772
C -1.505 -3.683 0.768
C -0.401 0.268 0.428
H 0.601 1.024 3.063
N 0.111 2.450 1.519
H -2.739 -3.681 -1.594
C -1.043 -1.666 -0.925
H -1.153 -3.986 1.750
H -1.895 -4.549 0.240
H 3.716 3.065 -1.014
H -3.812 -2.366 -2.100
C 0.488 1.516 0.467
H 1.502 3.204 -2.134
O -1.010 -0.103 1.423
H 1.626 2.494 3.073
H 2.915 3.063 1.284
S -0.063 -3.024 -0.206
C 1.811 1.223 1.233
H 3.922 1.642 1.062
C 1.579 2.956 -1.078
H 1.388 3.855 -0.487
H -0.861 2.376 1.795
H -0.992 -2.567 -2.986
C 1.065 1.796 2.453
H 0.069 0.049 -1.515
N -0.414 -0.388 -0.748
N -2.498 -2.647 0.870
SMILES: O=C(N[C@]12CC[C@H]1NCS2)[C@@]12NC[C@@H]1CCCO2

26
C9H14O3
H 1.271 -0.271 0.938
H 0.509 1.780 0.105
H -2.447 2.580 -0.238
C -0.641 -0.022 -1.706
H -1.220 -0.871 -2.074
H -1.038 3.714 -0.034
H -2.138 0.261 -0.187
C -1.465 2.747 0.182
C 0.845 -0.350 -1.806
H 1.444 0.531 -1.562
H 2.265 -1.668 -0.818
C -1.157 2.115 1.510
H -1.925 1.516 1.976
C 1.192 -1.481 -0.845
C 0.943 -2.280 1.504
H 1.103 -0.631 -2.827
O -0.678 -0.856 0.573
H -0.893 0.845 -2.317
H 0.692 -2.401 -1.157
H -0.524 2.658 2.195
O 2.270 -2.411 1.742
H 2.362 -3.181 2.317
O 0.120 -3.012 1.971
C -1.049 0.246 -0.261
C 0.699 -1.126 0.559
C -0.539 1.565 0.260
SMILES: O=C(O)[C@H]1CCC[C@H](C2CC2)O1

26
C9H14O3
C -0.764 1.259 0.589
H -1.926 -1.388 2.363
H -1.379 1.370 1.483
C -1.580 -2.526 0.487
H 2.374 2.314 -0.417
C 0.509 2.093 0.688
H -2.136 -3.201 -0.145
C 1.409 1.819 -0.510
C -1.652 -1.059 0.187
C -0.439 -0.213 0.397
H -1.361 1.590 -0.266
O 3.560 0.473 -2.033
C 2.482 -0.019 -1.850
C -2.352 -1.611 1.395
H 0.936 2.176 -1.427
H 0.107 -0.583 1.277
H 1.043 1.832 1.607
H -0.636 -2.910 0.845
H -2.274 -0.755 -0.645
C 1.635 0.321 -0.633
H 2.182 -0.040 0.247
H -3.429 -1.662 1.376
O 1.940 -0.904 -2.694
O 0.408 -0.382 -0.745
H 1.076 -1.147 -2.328
H 0.268 3.153 0.750
SMILES: O=C(O)[C@H]1CCC[C@@H](C2CC2)O1